Distorted molecules, computed positions (Å) and forces (kJ/mol/Å, ±0.9). Atoms in the order of the SMILES, hydrogens last

FC/C=N/CC1CCC1:

Energy above the relaxed shape: 121.3 kJ/mol

atom x y z Fx Fy Fz
F1 1.078 -1.949 -3.970 25.0 -188.3 -28.7
C2 0.870 -0.691 -3.582 238.1 168.9 35.7
C3 -0.052 -0.581 -2.498 -251.5 172.4 496.4
N4 0.184 0.262 -1.438 -73.9 -336.7 -394.2
C5 -0.831 0.222 -0.425 -159.1 135.4 87.7
C6 -0.222 -0.125 0.916 49.2 -178.6 -4.5
C7 0.840 0.757 1.503 -201.9 309.9 199.9
C8 0.213 0.477 2.929 168.4 84.0 92.7
C9 -1.011 0.044 2.254 -229.9 201.2 -299.6
H10 0.598 -0.143 -4.428 -91.6 89.3 -135.8
H11 1.808 -0.202 -3.252 -14.9 -50.0 -7.7
H12 -1.042 -1.211 -2.529 176.4 105.2 7.1
H13 -1.731 -0.440 -0.628 96.3 54.6 -4.8
H14 -1.220 1.287 -0.282 28.4 -113.3 -39.6
H15 0.214 -1.164 0.845 -53.9 73.9 15.1
H16 1.848 0.559 1.439 205.8 -38.0 -63.4
H17 0.612 1.866 1.353 47.7 -130.9 -41.5
H18 0.186 1.280 3.729 0.7 -86.4 -106.9
H19 0.687 -0.400 3.327 43.0 -32.9 49.9
H20 -1.755 0.901 2.070 89.8 -102.8 44.3
H21 -1.549 -0.802 2.523 -92.3 -137.1 97.8

CO[C@@H]1C(=O)NC(=O)[C@H]1c1ccc(F)cc1:

Energy above the relaxed shape: 114.0 kJ/mol

atom x y z Fx Fy Fz
C1 -0.788 1.347 -2.950 -2.8 -3.9 -1.0
O2 -0.777 0.173 -2.146 -5.2 6.9 -5.8
C3 0.401 0.016 -1.418 -2.8 -4.3 6.8
C4 1.560 -0.567 -2.234 21.5 -21.3 6.5
O5 1.902 -0.270 -3.350 -4.4 8.0 -7.5
N6 2.174 -1.506 -1.426 13.5 65.3 -120.5
C7 1.506 -1.770 -0.239 -598.7 1051.8 -1189.9
O8 1.857 -2.420 0.520 607.4 -1146.6 1349.6
C9 0.196 -0.992 -0.283 -32.9 37.7 -32.8
C10 -0.264 -0.389 1.013 8.2 -3.8 -6.7
C11 0.626 -0.059 2.035 -6.4 0.4 1.6
C12 0.176 0.569 3.192 0.2 -1.6 -3.4
C13 -1.170 0.861 3.307 -1.7 -2.5 -3.8
F14 -1.610 1.464 4.422 -0.4 1.6 2.6
C15 -2.081 0.545 2.315 3.6 0.0 1.2
C16 -1.616 -0.084 1.167 -5.8 1.0 2.9
H17 -1.762 1.381 -3.429 1.6 0.4 0.9
H18 -0.661 2.234 -2.324 0.4 0.3 -0.1
H19 -0.005 1.314 -3.705 0.6 0.4 0.3
H20 0.743 0.976 -1.008 -0.4 1.9 -0.5
H21 3.017 -1.991 -1.690 -1.4 2.2 -4.2
H22 -0.554 -1.705 -0.641 1.0 2.2 -0.5
H23 1.673 -0.310 1.946 2.0 2.3 0.8
H24 0.850 0.824 3.995 2.2 1.1 2.9
H25 -3.125 0.784 2.449 -0.7 0.5 0.0
H26 -2.310 -0.334 0.376 1.4 0.2 0.5

C=CCC(=O)/C=C/S(C)(=O)=O:

Energy above the relaxed shape: 51.4 kJ/mol

atom x y z Fx Fy Fz
C1 -1.985 -2.464 -1.092 6.3 -0.5 -2.4
C2 -0.701 -2.406 -1.443 -25.9 -18.0 0.7
C3 -0.111 -1.322 -2.301 -123.4 -36.3 -39.4
C4 0.722 -0.479 -1.464 770.7 -4.8 -71.2
O5 2.044 -0.534 -1.616 -505.4 17.0 56.0
C6 0.210 0.400 -0.448 -129.2 25.1 41.0
C7 0.953 1.214 0.298 22.2 -1.6 -4.7
S8 0.190 2.303 1.449 -10.8 -3.6 3.6
C9 0.773 1.701 3.002 -1.7 -0.5 -1.8
O10 -1.227 2.097 1.394 2.2 1.0 0.7
O11 0.746 3.605 1.239 2.4 1.2 -2.4
H12 -2.695 -1.723 -1.433 -1.6 0.5 -0.2
H13 -2.358 -3.259 -0.464 -0.4 0.0 1.7
H14 -0.011 -3.162 -1.088 3.3 2.0 -0.4
H15 -0.909 -0.686 -2.687 -20.7 -15.5 -14.8
H16 0.451 -1.742 -3.132 15.7 15.8 13.4
H17 -0.866 0.380 -0.321 -6.3 18.9 21.5
H18 2.029 1.278 0.201 -0.2 -0.7 -1.2
H19 1.858 1.739 3.014 2.0 0.2 0.4
H20 0.364 2.376 3.752 0.3 -0.6 -1.0
H21 0.404 0.691 3.152 0.5 0.6 0.4

C=C(C)[C@@H]1[C@@H]2[C@H](c3ccc(Cl)cc3)[C@H]12:

Energy above the relaxed shape: 211.7 kJ/mol

atom x y z Fx Fy Fz
C1 -1.594 0.348 -1.388 -67.6 -97.1 214.8
C2 -1.876 -0.026 -0.129 260.9 -394.0 -312.7
C3 -2.325 0.799 0.886 -198.0 214.4 456.3
C4 -1.631 -1.537 0.185 255.5 225.5 185.5
C5 -0.482 -1.953 1.242 -16.8 168.5 -357.1
C6 0.730 -1.706 0.348 38.6 -64.6 126.1
C7 1.288 -0.330 0.053 -27.2 -68.9 -97.5
C8 1.209 0.726 0.916 -67.2 -9.8 490.8
C9 1.736 1.989 0.735 80.8 -614.2 -761.0
C10 2.262 2.174 -0.624 -160.5 -45.1 266.4
Cl11 2.775 3.721 -0.907 95.2 214.1 -87.7
C12 2.207 1.216 -1.610 -58.8 -152.8 403.5
C13 1.826 -0.067 -1.183 -71.6 -101.5 -222.0
C14 -0.470 -2.336 -0.281 -68.7 -3.2 66.2
H15 -1.831 1.288 -1.696 -34.0 258.9 -78.6
H16 -1.257 -0.318 -2.106 59.4 -123.3 -105.6
H17 -1.706 0.898 1.858 -29.1 -34.9 -169.9
H18 -3.261 0.355 1.324 38.6 51.0 -38.9
H19 -2.545 1.821 0.555 -1.2 -24.6 5.2
H20 -2.492 -2.034 0.507 -142.2 -93.1 -15.8
H21 -0.540 -2.609 2.045 -23.1 -108.1 97.3
H22 1.528 -2.475 0.585 -71.3 95.0 -49.0
H23 0.802 0.467 1.994 51.2 59.2 -214.5
H24 1.668 2.717 1.337 -30.6 496.7 430.7
H25 2.580 1.354 -2.527 112.6 71.2 -314.9
H26 1.730 -0.886 -1.955 42.5 91.9 81.9
H27 -0.578 -3.331 -0.673 32.4 -11.5 0.3

C=C(/C=C\N)N(C)C:

Energy above the relaxed shape: 798.3 kJ/mol

atom x y z Fx Fy Fz
C1 1.695 -1.341 -0.747 -500.9 1260.5 1769.0
C2 0.454 -0.564 -0.476 587.8 -457.3 -219.6
C3 -0.653 -0.996 -1.338 550.9 395.3 818.3
C4 -1.556 -0.257 -1.644 -463.8 959.6 79.8
N5 -1.884 1.053 -1.182 416.2 266.5 446.8
N6 0.405 0.226 0.605 -514.7 148.3 47.2
C7 1.351 0.833 1.366 828.7 22.3 18.7
C8 -0.717 -0.111 1.409 -187.8 -142.9 350.3
H9 1.940 -1.693 -1.460 441.3 -806.2 -1575.6
H10 2.636 -0.805 -0.208 -203.6 -162.6 -91.3
H11 -0.490 -1.734 -1.825 171.1 -906.6 -519.9
H12 -2.315 -0.375 -2.212 -440.5 -220.9 -443.4
H13 -1.118 1.764 -0.545 -238.0 -348.0 -227.1
H14 -2.376 1.776 -1.637 -91.4 -40.5 -142.3
H15 1.313 1.638 2.241 -127.6 -161.7 -226.4
H16 2.138 0.048 1.778 -167.8 65.5 28.3
H17 2.176 1.150 0.594 -138.8 57.9 114.1
H18 -0.975 0.720 2.265 33.4 -157.3 -245.9
H19 -0.288 -1.014 2.143 -146.6 153.6 -166.5
H20 -1.646 -0.444 0.753 192.1 74.5 185.3

Nc1ccc([C@@H](Cl)CCS)cc1:

Energy above the relaxed shape: 912.0 kJ/mol

atom x y z Fx Fy Fz
N1 -2.093 2.950 1.924 104.5 -328.1 -177.9
C2 -1.650 1.970 0.905 -359.9 -444.3 763.5
C3 -1.836 0.500 1.298 -245.1 290.2 261.3
C4 -1.281 -0.395 0.478 63.8 -431.7 -65.1
C5 -0.327 -0.005 -0.683 -621.2 -856.6 641.5
C6 -0.009 -1.240 -1.331 815.8 923.1 -449.5
Cl7 -0.222 -1.002 -2.982 -136.0 -60.5 -321.3
C8 1.691 -1.119 -1.283 185.7 -457.2 151.7
C9 2.180 -1.319 0.324 832.2 -1120.7 -1005.4
S10 1.613 -2.869 1.113 179.6 -146.6 -228.5
C11 -0.104 1.216 -0.729 154.5 286.2 -222.1
C12 -0.748 2.101 0.028 169.4 586.1 -185.2
H13 -2.986 2.646 2.306 12.6 81.4 -40.8
H14 -2.004 3.800 1.452 -76.6 191.5 -6.7
H15 -2.502 0.348 2.377 187.3 -10.6 -334.5
H16 -1.485 -1.721 0.655 67.7 421.9 -38.9
H17 -0.113 -2.071 -0.958 -229.8 -801.0 358.9
H18 2.341 -2.063 -1.850 -231.8 215.2 118.9
H19 2.202 -0.259 -1.727 -87.3 36.4 25.5
H20 1.824 -0.630 0.684 -635.7 1208.7 748.8
H21 3.382 -1.137 0.208 -276.1 -80.1 82.3
H22 2.322 -3.942 0.134 -146.1 247.2 199.8
H23 0.374 1.500 -1.570 206.5 166.7 -224.8
H24 -0.549 3.134 -0.146 65.8 82.7 -51.4